# Geometry, computed (gas phase, Å, at the energy minimum)

22
C8H8N2O3S
C 0.53 -1.91 2.80
H -1.53 -4.01 -1.26
C -0.02 1.09 -1.59
C 0.24 1.91 -0.51
H 0.53 -2.25 3.84
H 0.05 -2.65 2.17
O 1.10 3.54 -1.97
C -0.21 0.13 1.11
N -0.90 -2.05 -0.04
S -0.38 -0.35 2.79
C -0.99 -2.25 -1.31
H 0.07 1.43 -2.61
O -0.70 -1.22 -2.13
H 1.25 3.57 -0.02
N 0.54 3.29 -0.68
C -0.49 -0.71 0.03
C 0.16 1.44 0.81
C -0.37 -0.21 -1.26
H 0.51 4.20 -2.33
H 1.56 -1.75 2.48
O -1.34 -3.36 -1.94
H 0.39 2.11 1.63

Structure: CSc1cc(NO)cc2oc(O)nc12

34
C11H15Cl2O3PS2
C -0.36 1.35 -1.02
S -1.22 -1.02 -4.21
H -0.93 1.73 -3.03
C 2.19 0.76 1.85
O -0.31 2.69 -0.85
P 0.42 1.27 1.56
H -2.29 1.08 -4.76
C -0.72 0.95 -2.32
S 0.11 -2.32 0.72
C -1.48 0.48 -5.17
C 2.91 1.70 2.78
C -0.15 -0.94 -0.37
C -0.06 0.43 0.00
H -0.52 -2.40 -1.89
H -1.59 0.47 2.59
H -1.38 -3.45 2.08
H 3.96 1.44 2.84
H -0.47 1.12 3.78
H -1.83 -1.72 1.93
C -1.50 -2.61 1.40
H -0.05 2.86 0.07
H 2.81 2.73 2.46
C -0.50 -1.34 -1.65
Cl 2.26 1.59 4.44
H -0.21 -0.52 3.15
H -0.57 1.07 -5.23
Cl 3.04 0.89 0.28
H -2.17 -2.86 0.59
C -0.79 -0.39 -2.64
O 0.44 -3.46 -0.08
H -1.75 0.15 -6.17
H 2.27 -0.27 2.17
O 0.99 -1.94 1.79
C -0.55 0.49 2.90

Structure: CSc1cc(O)c([P@@](C)[C@@H](Cl)CCl)c(S(C)(=O)=O)c1

36
C14H15ClNO3PS
H -2.34 -4.78 2.65
H -1.93 3.96 1.53
S -1.24 5.18 -0.44
C -0.26 -2.46 0.19
C -1.57 -5.51 2.37
H -3.10 5.17 0.97
C 1.09 5.54 -2.27
H 1.95 5.59 -2.94
C -0.19 3.84 -0.91
H 0.93 -6.16 -0.39
C -2.42 4.38 0.65
H -0.89 -2.22 -0.65
C -0.38 2.54 -0.46
C 0.67 -1.62 0.85
Cl 2.61 0.56 -2.24
C 0.39 -6.33 0.54
H -0.73 -5.44 3.06
H 2.55 3.33 -2.84
C 1.02 -0.21 0.57
H -2.01 -6.50 2.43
H -2.98 3.61 0.13
O 1.84 0.45 1.14
O 0.73 -3.51 1.86
P -1.06 -5.21 0.63
H 1.26 6.23 -1.44
C -0.19 -3.64 0.86
O 0.24 0.24 -0.46
H 0.21 5.91 -2.81
C 0.87 4.14 -1.78
H -1.18 2.27 0.21
N 1.27 -2.24 1.85
H 1.07 -6.19 1.38
C 1.72 3.12 -2.17
H 0.03 -7.36 0.55
C 0.49 1.54 -0.87
C 1.54 1.82 -1.73

Structure: CSc1cc(OC(=O)c2cc(P(C)C)on2)c(Cl)cc1C

38
C13H15N4O4PS
S 3.08 -2.28 3.49
H -4.40 2.97 -2.44
H -0.61 -2.57 0.97
C 0.70 -4.17 0.36
H 2.64 0.73 2.39
C 4.83 -1.83 3.41
N 1.88 -3.50 0.64
H 5.29 -2.24 2.51
C -0.53 -3.33 0.19
C 2.37 -0.10 1.76
C 2.50 -1.51 2.04
C -3.55 1.75 0.03
C -0.24 2.36 -1.22
C -1.60 3.56 -2.65
C 0.10 1.22 -0.31
H -2.87 1.49 0.83
H -3.76 2.82 0.05
H 5.30 -2.25 4.29
N 0.73 3.25 -1.42
H -2.50 3.76 -3.23
H -4.48 1.21 0.17
C 2.00 -2.16 0.96
O -0.72 0.56 0.26
H 2.65 -4.10 0.89
H -5.02 1.32 -2.57
H -1.39 -3.99 0.20
H 4.95 -0.75 3.42
C 1.81 -0.04 0.54
O 0.71 -5.37 0.24
C -4.13 1.94 -2.68
O 1.44 1.01 -0.24
N 0.53 4.29 -2.20
H -3.83 1.88 -3.73
H -0.49 -2.80 -0.76
C -1.51 2.46 -1.79
O 1.58 -1.26 0.01
P -2.85 1.22 -1.58
N -0.62 4.44 -2.84

Structure: CSc1cc(OC(=O)c2nnncc2P(C)C)oc1NC(C)=O

29
C9H13N5OS
H -2.35 -0.12 4.24
H -2.82 -0.83 -2.08
C 3.29 0.81 -2.42
H 1.16 0.46 -2.48
C -0.44 0.01 -0.46
C 0.71 0.52 0.11
C 0.72 0.93 1.44
H 4.14 0.50 -1.83
C -1.57 -0.10 0.36
C 2.03 0.19 -1.87
H 3.44 0.50 -3.45
N 2.13 -1.26 -1.91
H 2.84 -1.67 -1.32
H -1.99 -2.02 -1.31
C -2.16 0.94 4.31
H -2.86 1.48 3.69
C 1.08 -2.03 -2.21
O 1.90 0.68 -0.55
H 3.21 1.90 -2.37
N -2.81 -1.42 -1.26
H -3.39 -0.88 0.61
H -2.24 1.27 5.35
N 0.16 -2.67 -2.52
C -0.47 0.79 2.15
N -2.76 -0.60 -0.12
H 1.61 1.33 1.89
N -1.59 0.28 1.65
S -0.47 1.32 3.83
H -0.50 -0.31 -1.48

Structure: CSc1cc(O[C@@H](C)NC#N)cc(NN)n1

25
C9H9F4NOS
O 3.00 0.79 0.20
H -1.77 -3.20 -2.70
C 1.06 -0.01 -0.96
H 1.66 -0.21 -1.84
F 2.83 3.01 0.32
H -0.68 0.91 3.31
C 1.63 0.54 0.17
C -1.08 -0.04 0.19
S -1.01 -0.98 -2.43
H -0.41 -3.15 -1.56
C -1.34 -2.67 -1.85
C 0.91 0.76 1.33
H -2.04 -2.67 -1.03
H -1.95 0.05 2.65
F -2.90 -1.26 1.12
C -0.30 -0.30 -0.95
N -1.22 0.72 2.48
H 1.41 1.16 2.20
F 4.71 2.06 -0.17
C 3.40 1.98 -0.31
C -2.55 -0.23 0.22
H -3.05 0.67 0.59
C -0.45 0.46 1.35
F 3.10 2.10 -1.60
H -2.95 -0.50 -0.75

Structure: CSc1cc(OC(F)(F)F)cc(N)c1CF